Conformers (computed, isolated molecules, atoms numbered as in the SMILES, hydrogens last, ±0.4 kJ/mol)

C#C/C(=N/O)c1c(OC(F)(F)F)nsc1B(O)OC(=O)OCCN:

conformer: shape | ΔE (kJ/mol)
- 1: C3-N4-O5-H26 175°; C2-C3-C6-C7 54°; C6-C7-O8-C9 -178°; C7-O8-C9-F10 -63°; S14-C15-B16-O17 27°; hydrogen bond O17-H···O20 1.89 Å | 0.0
- 2: C3-N4-O5-H26 176°; C2-C3-C6-C7 112°; C6-C7-O8-C9 179°; C7-O8-C9-F10 -179°; S14-C15-B16-O17 -14°; hydrogen bond O17-H···O20 1.85 Å | 4.8
- 3: C3-N4-O5-H26 -179°; C2-C3-C6-C7 -62°; C6-C7-O8-C9 177°; C7-O8-C9-F10 63°; S14-C15-B16-O17 168°; hydrogen bond O17-H···O20 1.88 Å | 7.8
- 4: C3-N4-O5-H26 -178°; C2-C3-C6-C7 -111°; C6-C7-O8-C9 -177°; C7-O8-C9-F10 -63°; S14-C15-B16-O17 -172°; hydrogen bond O17-H···O20 1.88 Å | 9.0
- 5: C3-N4-O5-H26 179°; C2-C3-C6-C7 60°; C6-C7-O8-C9 -180°; C7-O8-C9-F10 180°; S14-C15-B16-O17 -162°; hydrogen bond O17-H···O20 1.88 Å | 9.5

C#C/C(=N\O)c1c(OC(F)(F)F)nsc1B(O)OC(=O)OCCN:

- 1: C3-N4-O5-H26 180°; C2-C3-C6-C7 119°; C6-C7-O8-C9 -178°; C7-O8-C9-F10 180°; S14-C15-B16-O17 166°; hydrogen bond O17-H···O20 1.88 Å | 0.0
- 2: C3-N4-O5-H26 180°; C2-C3-C6-C7 -123°; C6-C7-O8-C9 178°; C7-O8-C9-F10 62°; S14-C15-B16-O17 20°; hydrogen bond O17-H···O20 1.87 Å | 4.3
- 3: C3-N4-O5-H26 -179°; C2-C3-C6-C7 -41°; C6-C7-O8-C9 175°; C7-O8-C9-F10 65°; S14-C15-B16-O17 -32° | 12.1
- 4: C3-N4-O5-H26 175°; C2-C3-C6-C7 -148°; C6-C7-O8-C9 175°; C7-O8-C9-F10 -60°; S14-C15-B16-O17 32° | 18.7

C#C/C(=N/O)c1nc(F)sc1C(C)=O:

- 1: C3-N4-O5-H16 -176°; C2-C3-C6-N7 -76°; S10-C11-C12-C13 178° | 0.0
- 2: C3-N4-O5-H16 -179°; C2-C3-C6-N7 61°; S10-C11-C12-C13 13° | 11.2
- 3: C3-N4-O5-H16 -179°; C2-C3-C6-N7 63°; S10-C11-C12-C13 9° | 11.3
- 4: C3-N4-O5-H16 180°; C2-C3-C6-N7 89°; S10-C11-C12-C13 4° | 12.0

C#C/C(=N/O)c1nnon1:

- 1: C3-N4-O5-H12 -180°; C2-C3-C6-N7 0° | 0.0
- 2: C3-N4-O5-H12 -180°; C2-C3-C6-N7 179° | 3.1
- 3: C3-N4-O5-H12 0°; C2-C3-C6-N7 -1°; hydrogen bond O5-H···N10 1.83 Å | 6.6

C#C/C(=N/O)n1ccnc1:

- 1: C3-N4-O5-H12 180°; C2-C3-N6-C7 0° | 0.0
- 2: C3-N4-O5-H12 180°; C2-C3-N6-C7 -179° | 0.5

C#C/C(=N/O)n1nnc([C@H](C)[C@@H](N(C)CF)P(C)C)c1C#N:

- 1: C3-N4-O5-H24 177°; C2-C3-N6-N7 -54°; N8-C9-C10-C11 61°; C9-C10-C12-N13 180°; C10-C12-N13-C14 -98° | 0.0
- 2: C3-N4-O5-H24 178°; C2-C3-N6-N7 -51°; N8-C9-C10-C11 -117°; C9-C10-C12-N13 179°; C10-C12-N13-C14 47° | 2.7
- 3: C3-N4-O5-H24 -177°; C2-C3-N6-N7 52°; N8-C9-C10-C11 -119°; C9-C10-C12-N13 180°; C10-C12-N13-C14 -98° | 2.8
- 4: C3-N4-O5-H24 177°; C2-C3-N6-N7 -50°; N8-C9-C10-C11 -124°; C9-C10-C12-N13 -168°; C10-C12-N13-C14 -108° | 5.9
- 5: C3-N4-O5-H24 -12°; C2-C3-N6-N7 -154°; N8-C9-C10-C11 -168°; C9-C10-C12-N13 55°; C10-C12-N13-C14 -90°; hydrogen bond O5-H···N7 1.78 Å | 6.5